**Computed reaction energies (gas phase, 298.15 K, machine-learned potential, ±0.6 kcal/mol)**

reaction: type | heat of reaction (kcal/mol)
O=C(Cc1ccncc1)C(O)O + hydrogen ([H][H]) -> OC(O)C(O)Cc1ccncc1: hydrogenation of the C=O bond | -19.4
C#CCCC(O)S(C)(=O)=O -> C#CCC=CS(C)(=O)=O + water (O): loss of water | 13.0
C=Cc1nc(SC)cs1 + hydrogen chloride (Cl) -> CSc1csc(C(C)Cl)n1: addition of hydrogen chloride to the C=C bond | -12.6
CC(C)CCCBr + chlorine (ClCl) -> CC(C)CC(Cl)CBr + hydrogen chloride (Cl): chlorination of a saturated carbon | -31.2